Geometry, calculated (isolated molecules, Å, at the energy minimum)

CSCc1cccs1, C6H8S2

Rotational constants (GHz): 3.003, 0.939, 0.871

16
CSCc1cccs1
H -1.6746 2.9098 0.4368
C 2.2013 -1.0088 0.5829
H 1.9550 0.0131 0.3014
C -1.1546 0.7577 0.5635
H 3.2526 -1.1939 0.3776
S -0.4350 0.4369 -1.8636
C -0.6908 -0.2067 -0.2879
H 2.0124 -1.1575 1.6444
S 1.2606 -2.1802 -0.4053
C -0.4126 -1.6381 0.0283
H -1.3712 0.5620 1.6036
H -1.0727 -2.3038 -0.5277
C -1.3211 2.0232 -0.0657
H -0.9890 2.7996 -2.0958
C -0.9720 1.9920 -1.3841
H -0.5881 -1.8053 1.0914

C[Si](C)(C)CSCC(F)(F)F, C6H13F3SSi

Rotational constants (GHz): 1.658, 0.354, 0.342

24
C[Si](C)(C)CSCC(F)(F)F
Si 0.2872 1.0952 0.9949
S -0.9048 -0.2831 -1.4340
H 0.5904 -1.2191 0.1982
H 2.0626 2.7173 0.4227
C 1.6871 1.7926 -0.0182
F 0.3849 -2.1809 -3.5712
H -1.9802 1.8782 1.6141
C -1.1539 2.2780 1.0245
H 1.3655 2.0111 -1.0368
H 2.5179 1.0881 -0.0764
H -2.0528 -1.8938 -2.7359
H -1.5263 2.4719 0.0180
H 1.6802 0.0019 2.7317
C -0.2644 -0.5427 0.2292
F 0.8370 -2.8954 -1.5903
H 1.2057 1.6250 3.2278
C -1.3107 -1.9604 -1.9424
H -1.7395 -2.5153 -1.1099
C -0.1452 -2.7478 -2.4878
F -0.5438 -3.9804 -2.8384
C 0.8573 0.7180 2.7313
H -1.0414 -0.9919 0.8527
H -0.8611 3.2327 1.4641
H 0.0482 0.3008 3.3320

C[Si](C)(C)CSCCCO, C7H18OSSi

Rotational constants (GHz): 1.547, 0.506, 0.461

28
C[Si](C)(C)CSCCCO
H -3.0875 2.8384 0.0854
H 3.0020 -2.3187 1.6274
O -2.3243 0.0717 -1.6512
H 3.9374 -0.9243 -1.0213
H -1.4999 2.1734 1.8313
H 0.5412 -1.8326 -1.8654
H 0.1919 0.9167 -0.6427
H -1.5696 2.3606 -0.6498
C 3.1798 -0.1579 -0.8508
C -2.4374 1.9804 -0.1087
H 0.0618 -2.6422 -0.3748
C -2.0193 1.4160 1.2432
S -0.9805 -0.0706 1.2019
H -1.9123 -0.4488 -0.9512
Si 1.7269 -0.8664 0.0823
C 0.9095 -2.2156 -0.9122
C -3.1790 1.0017 -1.0079
H 1.4272 -1.9065 2.3089
C 2.2731 -1.5151 1.7431
H 2.7365 -0.7278 2.3395
H 2.8734 0.2294 -1.8233
H 1.6114 -3.0235 -1.1244
H -3.6769 1.5475 -1.8073
H -3.9526 0.4814 -0.4314
H 0.9368 1.3401 0.9107
C 0.4816 0.5292 0.3367
H -2.9006 1.1073 1.8087
H 3.6494 0.6559 -0.2967

C[Si](C)(C)CSCCCl, C6H15ClSSi

Rotational constants (GHz): 2.079, 0.340, 0.327

24
C[Si](C)(C)CSCCCl
C 2.6923 -1.8780 1.5269
H -3.1552 1.8219 -0.2641
H 0.9475 1.1473 0.4958
C -0.5524 1.7623 -2.2609
H -1.1115 -1.4616 -2.1531
C -2.2556 1.5236 0.2763
C 0.5049 0.2231 0.1148
H 2.8702 -1.5026 0.5240
H -2.7106 -0.7205 -2.0922
H 1.5685 -1.4019 3.2920
C -1.8127 -0.9290 -1.5090
H -2.5559 0.8818 1.1048
C 1.7467 -0.9879 2.3007
H -1.4180 2.0398 -2.8644
H -2.0886 -1.5980 -0.6934
S 0.1326 -0.8697 1.4989
H 0.1654 1.2695 -2.9184
H 1.2224 -0.2457 -0.5623
Si -1.0609 0.6462 -0.8536
H -1.8061 2.4235 0.6989
Cl 4.2874 -1.9412 2.3396
H -0.0950 2.6818 -1.8936
H 2.1654 0.0106 2.4203
H 2.3190 -2.8954 1.4721

C[Si](C)(C)CSCN, C5H15NSSi

Rotational constants (GHz): 2.364, 0.682, 0.649

23
C[Si](C)(C)CSCN
H -2.9832 -2.5750 -0.1960
C -0.3487 -0.1457 -0.6419
H 2.6526 -0.6404 0.5983
C -1.3557 -2.6325 -1.4056
H 3.1771 1.0213 0.8842
N -2.7477 -2.3546 -1.1547
H -1.1791 -3.7043 -1.3342
C 2.5186 0.3941 0.2814
H -1.3905 0.1448 -0.4785
Si 0.7406 0.9226 0.4678
S -0.1338 -1.8944 -0.2686
C 0.5317 2.6971 -0.0762
H -0.1019 0.0394 -1.6910
H -1.1072 -2.3135 -2.4164
H -2.9469 -1.3734 -1.2937
H 2.8436 0.4666 -0.7574
H -0.8556 1.0414 2.3572
H 0.2378 -0.3288 2.5398
C 0.1786 0.7160 2.2338
H -0.5100 3.0137 -0.0109
H 0.8618 2.8376 -1.1062
H 1.1209 3.3644 0.5549
H 0.7971 1.3035 2.9138

C[Si](C)(C)CSCc1ccco1, C9H16OSSi

Rotational constants (GHz): 1.280, 0.353, 0.326

28
C[Si](C)(C)CSCc1ccco1
C 2.3096 0.5731 1.4783
H -1.4594 -0.3272 -2.7118
H -0.2542 -1.6158 -0.6733
O -1.9076 2.6430 -1.3193
C -3.0908 0.8340 -0.7754
C -2.8751 3.0226 -0.4427
C -1.0748 0.6443 -2.4053
H 3.2693 -1.2577 -1.0700
C 0.1465 -0.6755 -0.2836
C 1.0885 -2.1484 2.1781
C 2.9568 -1.8849 -0.2343
S 0.5652 0.4188 -1.6475
C -3.6306 1.9610 -0.0745
C -2.0518 1.3034 -1.5148
H 0.6836 -3.0847 1.7918
H 1.5392 1.1004 2.0427
H 3.8394 -2.1125 0.3655
H -3.4307 -0.1861 -0.7420
H 3.1535 0.3947 2.1464
H -4.4656 1.9766 0.6026
H 2.6441 1.2333 0.6779
H 1.9188 -2.3944 2.8418
H -0.6259 -0.2058 0.3318
H -2.8966 4.0664 -0.1915
Si 1.6541 -1.0314 0.7920
H 2.5808 -2.8230 -0.6451
H 0.3135 -1.6701 2.7787
H -0.8997 1.2460 -3.2964